Calculated dissociation curves (gas phase, molecules kept rigid in the shapes that they have in contact, zero with the same shapes far apart, machine-learned potential, ±0.4 kJ/mol)

**hydrogen sulfide, S and hydroxylamine, NO, S···H**

distance (Å): energy (kJ/mol)
2.13: -7.8
2.33: -17.6
2.53: -19.9
2.73: -18.7
2.93: -16.2
3.23: -12.1
3.53: -8.7
4.03: -4.9
4.53: -2.9
5.53: -1.0
6.53: -0.4
8.53: -0.1

**CC[SiH2]P(C)C and hydrogen chloride, Cl, P···H**

1.95: -14.7
2.15: -24.8
2.35: -27.2
2.55: -25.8
2.75: -22.9
3.05: -17.9
3.35: -13.5
3.85: -8.3
4.35: -5.3
5.35: -2.3
6.35: -1.0
8.35: -0.4